Relaxed molecules, computed positions (Å). Atoms in the order of the SMILES, hydrogens last

| atom | x (Å) | y (Å) | z (Å) |
| --- | --- | --- | --- |
| C1 | -0.371 | 1.854 | 0.930 |
| C2 | -0.966 | 1.629 | -0.241 |
| C3 | -1.710 | 0.404 | -0.582 |
| C4 | -1.293 | -0.855 | -0.395 |
| C5 | 0.032 | -1.290 | 0.085 |
| C6 | 0.138 | -2.313 | 1.024 |
| C7 | 1.398 | -2.714 | 1.453 |
| N8 | 2.538 | -2.187 | 1.004 |
| C9 | 2.429 | -1.222 | 0.085 |
| C10 | 1.220 | -0.745 | -0.401 |
| C11 | -0.945 | 2.679 | -1.314 |
| F12 | -2.188 | 2.999 | -1.704 |
| F13 | -0.301 | 2.236 | -2.404 |
| F14 | -0.346 | 3.806 | -0.932 |
| H15 | 0.144 | 2.781 | 1.128 |
| H16 | -0.397 | 1.103 | 1.707 |
| H17 | -2.696 | 0.556 | -1.003 |
| H18 | -1.994 | -1.652 | -0.615 |
| H19 | -0.747 | -2.789 | 1.425 |
| H20 | 1.495 | -3.501 | 2.189 |
| H21 | 3.360 | -0.811 | -0.283 |
| H22 | 1.203 | 0.030 | -1.155 |

Bonds of each atom but hydrogen, with their lengths:
C1: C2 1.333, H15 1.079, H16 1.081
C2: C1 1.333, C3 1.473, C11 1.501
C3: C2 1.473, C4 1.339, H17 1.083
C4: C3 1.339, C5 1.475, H18 1.084
C5: C4 1.475, C6 1.393, C10 1.394
C6: C5 1.393, C7 1.390, H19 1.082
C7: C6 1.390, N8 1.334, H20 1.082
N8: C7 1.334, C9 1.337
C9: N8 1.337, C10 1.388, H21 1.082
C10: C5 1.394, C9 1.388, H22 1.081
C11: C2 1.501, F12 1.341, F13 1.341, F14 1.332
F12: C11 1.341
F13: C11 1.341
F14: C11 1.332

Double bonds: C1=C2, C3=C4
Aromatic bonds: C5:C6, C5:C10, C6:C7, C7:N8, N8:C9, C9:C10

SMILES: C=C(/C=C\c1ccncc1)C(F)(F)F


| atom | x (Å) | y (Å) | z (Å) |
| --- | --- | --- | --- |
| C1 | 1.968 | -0.646 | -2.605 |
| S2 | 1.733 | -1.193 | -0.915 |
| O3 | 0.950 | -2.463 | -0.986 |
| C4 | 0.550 | 0.100 | -0.387 |
| C5 | -0.840 | -0.205 | -0.948 |
| O6 | -1.454 | -1.288 | -0.287 |
| C7 | 0.605 | 0.137 | 1.134 |
| S8 | -0.353 | 1.465 | 1.859 |
| C9 | -1.935 | 0.760 | 2.189 |
| O10 | 0.257 | 1.778 | 3.118 |
| O11 | -0.506 | 2.488 | 0.861 |
| H12 | 2.595 | -1.397 | -3.078 |
| H13 | 1.013 | -0.582 | -3.120 |
| H14 | 2.480 | 0.315 | -2.596 |
| H15 | 0.916 | 1.048 | -0.787 |
| H16 | -1.468 | 0.672 | -0.805 |
| H17 | -0.776 | -0.387 | -2.024 |
| H18 | -0.894 | -2.056 | -0.473 |
| H19 | 1.617 | 0.335 | 1.485 |
| H20 | 0.259 | -0.798 | 1.574 |
| H21 | -2.553 | 1.585 | 2.536 |
| H22 | -2.342 | 0.315 | 1.286 |
| H23 | -1.823 | 0.013 | 2.970 |

Bonds of each atom but hydrogen, with their lengths:
C1: S2 1.792, H12 1.087, H13 1.087, H14 1.089
S2: C1 1.792, O3 1.494, C4 1.830
O3: S2 1.494
C4: S2 1.830, C5 1.530, C7 1.522, H15 1.092
C5: C4 1.530, O6 1.410, H16 1.088, H17 1.093
O6: C5 1.410, H18 0.969
C7: C4 1.522, S8 1.791, H19 1.089, H20 1.090
S8: C7 1.791, C9 1.763, O10 1.434, O11 1.437
C9: S8 1.763, H21 1.088, H22 1.086, H23 1.087
O10: S8 1.434
O11: S8 1.437

Double bonds: S2=O3, S8=O10, S8=O11

SMILES: C[S@](=O)[C@@H](CO)CS(C)(=O)=O